Calculated acidities (isolated molecules, 298.15 K, from a machine-learned potential, ±0.5 kcal/mol):

**COCC=CP(=O)(O)O**

ion formed: atom | deprotonation enthalpy (kcal/mol)
COCC=CP(=O)([O-])O: O | 329.5

**COCC=CS**

COCC=C[S-]: S | 339.3

**COCC=CS(C)(=O)=O**

[CH2-]S(=O)(=O)C=CCOC: C | 365.1

**COCC=CS(C)=O**

[CH2-]S(=O)C=CCOC: C | 372.5

**COP(=O)(C=CCC=O)OC**

COP(=O)(C=C[CH-]C=O)OC: C | 332.4

**COP(=O)(C=CCS)OC**

COP(=O)(C=CC[S-])OC: S | 341.6